**Bond lengths and angles (computed, gas phase, atoms numbered as in the SMILES, hydrogens last)**

C=Cc1ccnc(O)n1

bond	length (Å)
C1=C2	1.335
C2-C3	1.468
C3:C4	1.394
C4:C5	1.385
C5:N6	1.332
N6:C7	1.335
C7-O8	1.339
C7:N9	1.322
N9:C3	1.339

angle	value (degrees)
C1-C2-C3	123.3
C2-C3-C4	120.6
C2-C3-N9	118.1
C4-C3-N9	121.3
C3-C4-C5	117.0
C4-C5-N6	122.5
C5-N6-C7	115.0
N6-C7-O8	116.4
N6-C7-N9	128.2
O8-C7-N9	115.4
C7-N9-C3	116.0

N#CNC(=S)NC(N)=O

bond	length (Å)
N1#C2	1.158
C2-N3	1.342
N3-C4	1.366
C4=S5	1.634
C4-N6	1.386
N6-C7	1.387
C7-N8	1.357
C7=O9	1.220

angle	value (degrees)
N1-C2-N3	176.6
C2-N3-C4	121.8
N3-C4-S5	125.3
N3-C4-N6	113.8
S5-C4-N6	120.9
C4-N6-C7	128.2
N6-C7-N8	113.8
N6-C7-O9	123.5
N8-C7-O9	122.7

CCOc1ccc(S(C)(=O)=O)nc1C(C)=O

bond	length (Å)
C1-C2	1.507
C2-O3	1.428
O3-C4	1.337
C4:C5	1.396
C5:C6	1.388
C6:C7	1.383
C7-S8	1.777
S8-C9	1.763
S8=O10	1.435
S8=O11	1.431
C7:N12	1.327
N12:C13	1.330
C13-C14	1.507
C14-C15	1.505
C14=O16	1.211
C13:C4	1.417

angle	value (degrees)
C1-C2-O3	106.8
C2-O3-C4	118.1
O3-C4-C5	123.9
O3-C4-C13	117.9
C5-C4-C13	118.2
C4-C5-C6	119.3
C5-C6-C7	117.8
C6-C7-S8	120.1
C6-C7-N12	124.0
S8-C7-N12	115.9
C7-S8-C9	103.1
C7-S8-O10	106.7
C7-S8-O11	108.6
C9-S8-O10	108.9

CCc1ccc2cc[nH]c2c1

bond	length (Å)
C1-C2	1.528
C2-C3	1.505
C3:C4	1.411
C4:C5	1.382
C5:C6	1.402
C6:C7	1.434
C7:C8	1.365
C8:N9	1.378
N9:C10	1.374
C10:C11	1.395
C11:C3	1.386
C10:C6	1.410

angle	value (degrees)
C1-C2-C3	112.0
C2-C3-C4	119.9
C2-C3-C11	120.4
C4-C3-C11	119.7
C3-C4-C5	122.0
C4-C5-C6	119.0
C5-C6-C7	134.5
C5-C6-C10	118.6
C7-C6-C10	107.0
C6-C7-C8	106.9
C7-C8-N9	109.5
C8-N9-C10	109.2
N9-C10-C11	130.1
N9-C10-C6	107.4